**Conformers (computed, gas phase, atoms numbered as in the SMILES, hydrogens last, from a machine-learned potential, ±0.1 kcal/mol)**

CC(C)(C)CNC(=O)OCS

| conformer | shape | relative energy (kcal/mol) |
| --- | --- | --- |
| 1 | C1-C2-C5-N6 61°; C2-C5-N6-C7 -101°; C5-N6-C7-O8 0°; N6-C7-O9-C10 177°; C7-O9-C10-S11 -77° | 0.00 |
| 2 | C1-C2-C5-N6 58°; C2-C5-N6-C7 96°; C5-N6-C7-O8 -174°; N6-C7-O9-C10 -177°; C7-O9-C10-S11 77° | 1.29 |
| 3 | C1-C2-C5-N6 -62°; C2-C5-N6-C7 96°; C5-N6-C7-O8 -173°; N6-C7-O9-C10 -175°; C7-O9-C10-S11 80° | 2.55 |
| 4 | C1-C2-C5-N6 -60°; C2-C5-N6-C7 -100°; C5-N6-C7-O8 -2°; N6-C7-O9-C10 -180°; C7-O9-C10-S11 -176° | 2.61 |

C[C@H](C[C@@H]1CO1)OC(=O)Cc1cccs1

| conformer | shape | relative energy (kcal/mol) |
| --- | --- | --- |
| 1 | C1-C2-C3-C4 180°; C2-C3-C4-C5 -90°; C1-C2-O7-C8 -88°; C2-O7-C8-O9 6°; O7-C8-C10-C11 65° | 0.00 |
| 2 | C1-C2-C3-C4 178°; C2-C3-C4-C5 -91°; C1-C2-O7-C8 -78°; C2-O7-C8-O9 -6°; O7-C8-C10-C11 -77° | 0.74 |
| 3 | C1-C2-C3-C4 -60°; C2-C3-C4-C5 152°; C1-C2-O7-C8 -85°; C2-O7-C8-O9 1°; O7-C8-C10-C11 33° | 0.81 |
| 4 | C1-C2-C3-C4 -57°; C2-C3-C4-C5 154°; C1-C2-O7-C8 -79°; C2-O7-C8-O9 -3°; O7-C8-C10-C11 -46° | 0.86 |
| 5 | C1-C2-C3-C4 -57°; C2-C3-C4-C5 152°; C1-C2-O7-C8 -153°; C2-O7-C8-O9 -3°; O7-C8-C10-C11 -78° | 0.94 |

Nc1ccc(C(=O)CC(=O)C(F)F)cc1

| conformer | shape | relative energy (kcal/mol) |
| --- | --- | --- |
| 1 | H16-N1-C2-C3 160°; C4-C5-C6-O7 0°; C5-C6-C8-C9 -180°; C6-C8-C9-O10 -116°; C8-C9-C11-F12 22° | 0.00 |
| 2 | H16-N1-C2-C3 -159°; C4-C5-C6-O7 177°; C5-C6-C8-C9 -70°; C6-C8-C9-O10 -20°; C8-C9-C11-F12 49° | 1.17 |
| 3 | H16-N1-C2-C3 22°; C4-C5-C6-O7 168°; C5-C6-C8-C9 91°; C6-C8-C9-O10 -100°; C8-C9-C11-F12 -178° | 1.40 |
| 4 | H16-N1-C2-C3 -24°; C4-C5-C6-O7 -176°; C5-C6-C8-C9 67°; C6-C8-C9-O10 -116°; C8-C9-C11-F12 50° | 1.47 |